## Enthalpies of homolysis, computed (isolated molecules, 298.15 K, ±0.5 kcal/mol)

### CC(C)(C)C(O)CCO

bond: radicals formed; enthalpy of homolysis (kcal/mol)
O-H: CC(C)(C)C(O)CC[O] + [H]; 105.6
O-H: CC(C)(C)C([O])CCO + [H]; 105.6
C-H: [CH2]C(C)(C)C(O)CCO + [H]; 102.0
C-H: CC(C)(C)C(O)[CH]CO + [H]; 100.4
C-O: CC(C)(C)[CH]CCO + [OH]; 96.8
C-H: CC(C)(C)C(O)C[CH]O + [H]; 95.5
C-O: [CH2]CC(O)C(C)(C)C + [OH]; 95.5
C-H: CC(C)(C)[C](O)CCO + [H]; 93.1
C-C: [CH2]C(O)C(C)(C)C + [CH2]O; 88.0
C-C: CC(C)(C)[CH]O + [CH2]CO; 87.8
C-C: [CH3] + C[C](C)C(O)CCO; 87.3
C-C: C[C](C)C + O[CH]CCO; 81.6

### CC(C)(C)CC(O)Br

O-H: CC(C)(C)CC([O])Br + [H]; 104.7
C-H: [CH2]C(C)(C)CC(O)Br + [H]; 102.7
C-H: CC(C)(C)[CH]C(O)Br + [H]; 97.1
C-O: CC(C)(C)C[CH]Br + [OH]; 95.0
C-H: CC(C)(C)C[C](O)Br + [H]; 94.6
C-C: [CH2]C(C)(C)C + O[CH]Br; 87.6
C-C: [CH3] + C[C](C)CC(O)Br; 85.5
C-C: C[C](C)C + [CH2]C(O)Br; 83.6
C-Br: CC(C)(C)C[CH]O + [Br]; 68.7

### CC(C)(C)CC(O)C#N

C-C: CC(C)(C)C[CH]O + [C]#N; 112.4
O-H: CC(C)(C)CC([O])C#N + [H]; 107.0
C-H: [CH2]C(C)(C)CC(O)C#N + [H]; 102.1
C-H: CC(C)(C)[CH]C(O)C#N + [H]; 99.4
C-C: C[C](C)C + [CH2]C(O)C#N; 87.0
C-C: [CH3] + C[C](C)CC(O)C#N; 85.4
C-H: CC(C)(C)C[C](O)C#N + [H]; 83.4
C-O: CC(C)(C)C[CH]C#N + [OH]; 82.5
C-C: [CH2]C(C)(C)C + N#C[CH]O; 77.2

### CC(C)(C)CC(O)O

O-H: CC(C)(C)CC([O])O + [H]; 105.0
C-H: [CH2]C(C)(C)CC(O)O + [H]; 102.1
C-H: CC(C)(C)[CH]C(O)O + [H]; 99.7
C-O: CC(C)(C)C[CH]O + [OH]; 98.6
C-H: CC(C)(C)C[C](O)O + [H]; 94.9
C-C: [CH2]C(C)(C)C + O[CH]O; 89.9
C-C: C[C](C)C + [CH2]C(O)O; 86.2
C-C: [CH3] + C[C](C)CC(O)O; 85.8

### CC(C)CC(O)CO

O-H: CC(C)CC([O])CO + [H]; 106.1
O-H: CC(C)CC(O)C[O] + [H]; 105.3
C-H: [CH2]C(C)CC(O)CO + [H]; 101.7
C-H: CC(C)[CH]C(O)CO + [H]; 100.1
C-O: CC(C)C[CH]CO + [OH]; 97.4
C-H: C[C](C)CC(O)CO + [H]; 96.8
C-O: [CH2]C(O)CC(C)C + [OH]; 96.3
C-H: CC(C)CC(O)[CH]O + [H]; 94.8
C-H: CC(C)C[C](O)CO + [H]; 93.1
C-C: C[CH]C + [CH2]C(O)CO; 87.8
C-C: [CH3] + C[CH]CC(O)CO; 87.6
C-C: [CH2]C(C)C + O[CH]CO; 86.0
C-C: CC(C)C[CH]O + [CH2]O; 85.1

### CC(O)C(F)F

C-F: CC(O)[CH]F + [F]; 122.4
O-H: CC([O])C(F)F + [H]; 108.7
C-H: [CH2]C(O)C(F)F + [H]; 103.2
C-H: CC(O)[C](F)F + [H]; 103.0
C-O: C[CH]C(F)F + [OH]; 96.7
C-H: C[C](O)C(F)F + [H]; 94.8
C-C: C[CH]O + F[CH]F; 92.4
C-C: [CH3] + O[CH]C(F)F; 89.5

### CC(O)C1CC1

C-H: CC(O)C1[CH]C1 + [H]; 108.9
C-H: CC(O)[C]1CC1 + [H]; 107.7
O-H: CC([O])C1CC1 + [H]; 106.5
C-H: [CH2]C(O)C1CC1 + [H]; 102.9
C-C: C[CH]O + [CH]1CC1; 96.2
C-O: C[CH]C1CC1 + [OH]; 94.5
C-H: C[C](O)C1CC1 + [H]; 93.7
C-C: [CH3] + O[CH]C1CC1; 86.6

### CC(O)C1CCC1

O-H: CC([O])C1CCC1 + [H]; 106.0
C-H: [CH2]C(O)C1CCC1 + [H]; 102.6
C-H: CC(O)C1[CH]CC1 + [H]; 100.3
C-H: CC(O)C1C[CH]C1 + [H]; 100.0
C-H: CC(O)[C]1CCC1 + [H]; 99.6
C-O: C[CH]C1CCC1 + [OH]; 95.4
C-H: C[C](O)C1CCC1 + [H]; 94.0
C-C: C[CH]O + [CH]1CCC1; 87.7
C-C: [CH3] + O[CH]C1CCC1; 86.5